Conformers of N#Cc1ccc([C@H](O)C(=O)CC=O)cc1, calculated (isolated molecules, atoms numbered as in the SMILES, hydrogens last, ±0.1 kcal/mol)

conformer: shape | energy above the lowest (kcal/mol)
- 1: C5-C6-C7-O8 -140°; C6-C7-O8-H19 -133°; C6-C7-C9-O10 129°; C7-C9-C11-C12 -60°; C9-C11-C12-O13 8°; hydrogen bond O8-H···O10 1.98 Å | 0.00
- 2: C5-C6-C7-O8 -173°; C6-C7-O8-H19 -171°; C6-C7-C9-O10 -87°; C7-C9-C11-C12 84°; C9-C11-C12-O13 -25°; hydrogen bond O8-H···O13 1.99 Å | 0.21
- 3: C5-C6-C7-O8 45°; C6-C7-O8-H19 -120°; C6-C7-C9-O10 118°; C7-C9-C11-C12 97°; C9-C11-C12-O13 -134°; hydrogen bond O8-H···O10 1.99 Å | 0.31
- 4: C5-C6-C7-O8 -144°; C6-C7-O8-H19 -124°; C6-C7-C9-O10 122°; C7-C9-C11-C12 -69°; C9-C11-C12-O13 59°; hydrogen bond O8-H···O10 1.97 Å | 0.46